Computed geometry and vibrations (isolated molecules, Å, at the energy minimum):

O=C=C(Cl)CCc1ccccc1, C10H9ClO

21
O=C=C(Cl)CCc1ccccc1
C -2.1364 0.6684 -1.7731
H -0.7332 1.5633 -3.1302
C -2.2928 -0.1734 -0.6778
Cl 0.5212 -1.1575 3.3312
C 0.1001 -0.5262 -0.5834
H -1.3061 -1.4200 0.7656
H -3.2794 -0.3700 -0.2827
C 0.4182 1.2994 2.4740
C 0.2450 0.3208 -1.6824
H 1.0449 -2.0510 0.5808
H 2.0743 -1.3425 -0.6545
C -0.8631 0.9140 -2.2758
C 1.3080 -1.1145 0.0877
H 2.1709 0.7868 0.6453
H 1.2344 0.5113 -2.0800
O -0.0615 2.3420 2.6614
C 0.9861 0.1304 2.2642
H 2.8367 -0.5841 1.5251
C 1.9136 -0.1589 1.1260
H -2.9997 1.1272 -2.2337
C -1.1811 -0.7654 -0.0878

Harmonic vibrations (cm^-1): 25, 32, 51, 115, 142, 169, 272, 309, 355, 411, 440, 490, 501, 574, 593, 629, 653, 712, 765, 774, 860, 906, 924, 944, 988, 1006, 1019, 1024, 1050, 1076, 1111, 1172, 1191, 1200, 1233, 1238, 1322, 1339, 1365, 1375, 1406, 1471, 1489, 1495, 1534, 1633, 1655, 2196, 3036, 3050, 3085, 3101, 3164, 3172, 3186, 3196, 3208
Zero-point energy: 102.1 kcal/mol
Entropy at 298.15 K (vibrations below 60 cm^-1 counted as 60): 442.1 J/(mol K)
Rotational constants (GHz): 1.307, 0.522, 0.490

OCCCSSCc1cccs1, C8H12OS3

24
OCCCSSCc1cccs1
H -0.5958 -2.3269 0.3332
H -3.8424 -0.5911 -0.3254
H 1.5807 2.2003 2.1928
C 1.5903 1.7277 1.2070
H 0.3036 -0.8067 -3.6344
H 0.1212 1.1243 -0.2815
C -0.7126 -1.7569 -0.5766
H 1.0817 -2.4114 -1.7064
C 0.1788 1.7119 0.6345
C -0.1877 -0.9692 -2.6903
H 1.6259 -0.4613 -0.3536
C -2.8661 -0.5977 0.1615
C 2.2220 0.3491 1.3181
H -2.8830 -1.3392 0.9573
H -0.1653 2.7202 0.4149
H 3.1948 0.4328 1.7986
C 0.1943 -1.7980 -1.6733
S -0.9586 1.0006 1.8700
C -1.7684 -0.9112 -0.7878
O 2.4683 -0.2375 0.0510
S -1.6487 -0.1538 -2.3283
H 1.6006 -0.3084 1.9335
H 2.2179 2.3403 0.5575
S -2.7513 1.0619 0.9275

Harmonic vibrations (cm^-1): 22, 45, 54, 64, 100, 128, 160, 191, 212, 242, 303, 325, 375, 383, 484, 494, 544, 571, 610, 662, 683, 711, 720, 762, 808, 847, 870, 873, 892, 921, 935, 1040, 1058, 1072, 1096, 1107, 1132, 1149, 1194, 1219, 1255, 1278, 1283, 1310, 1385, 1392, 1399, 1424, 1459, 1474, 1479, 1490, 1512, 1573, 3020, 3033, 3056, 3063, 3087, 3105, 3121, 3121, 3209, 3223, 3256, 3804
Zero-point energy: 118.5 kcal/mol
Entropy at 298.15 K (vibrations below 60 cm^-1 counted as 60): 492.6 J/(mol K)
Rotational constants (GHz): 0.706, 0.605, 0.384

CO/C=C/C=C/C=C\c1ccc([N+](=O)[O-])cc1, C13H13NO3

30
CO/C=C/C=C/C=C\c1ccc([N+](=O)[O-])cc1
H 0.0616 0.0655 0.5758
C -1.2456 2.0195 -2.7028
N 0.9459 0.3126 -5.1795
H -0.3868 2.5360 -4.6144
C -1.9179 0.9668 0.7603
H -0.8582 -0.9699 -1.1582
C -0.6417 -0.1213 2.5447
C 0.0261 -0.4351 -3.0270
H 0.5132 -1.3838 -3.1873
C -0.4908 1.7908 -3.8421
H 2.3854 -2.8055 3.4437
H -2.6426 1.2593 1.5123
H -3.0430 1.9606 -0.6869
C 2.6745 -2.1386 4.2571
H 3.1548 -1.2500 3.8451
C -0.7579 0.2622 1.2560
H -1.7471 2.9696 -2.5787
C 0.5545 -1.1477 4.3885
C -1.3606 1.0491 -1.6987
H 3.3569 -2.6491 4.9271
H -0.2646 -0.9255 5.0591
H 1.3305 -1.0202 2.4214
O 1.0252 1.2082 -6.0080
C 0.1414 0.5644 -3.9807
H -1.4617 0.0854 3.2261
C 0.5093 -0.8007 3.0897
C -2.1691 1.3450 -0.5107
O 1.5464 -1.7832 5.0379
C -0.7299 -0.1871 -1.8911
O 1.4915 -0.7773 -5.2789

Harmonic vibrations (cm^-1): 22, 33, 50, 59, 80, 99, 128, 179, 205, 230, 234, 263, 279, 304, 343, 385, 416, 425, 437, 466, 524, 547, 587, 637, 655, 693, 729, 753, 782, 816, 833, 853, 870, 878, 892, 941, 977, 978, 988, 1000, 1020, 1033, 1095, 1122, 1134, 1182, 1183, 1191, 1199, 1218, 1241, 1260, 1284, 1325, 1328, 1337, 1343, 1368, 1384, 1430, 1454, 1478, 1504, 1514, 1533, 1578, 1624, 1643, 1649, 1672, 1688, 3026, 3096, 3137, 3146, 3167, 3168, 3171, 3189, 3193, 3195, 3205, 3234, 3234
Zero-point energy: 148.3 kcal/mol
Entropy at 298.15 K (vibrations below 60 cm^-1 counted as 60): 538.9 J/(mol K)
Rotational constants (GHz): 0.830, 0.152, 0.132